Geometry and vibrations of CC(=O)C/C=C/[C@H]1CO1, C7H10O2 (calculated, isolated molecules, Å, at the energy minimum):

19
CC(=O)C/C=C/[C@H]1CO1
O 0.5952 -1.3292 3.1613
H -1.0931 0.5126 3.5795
H 1.6752 -0.4126 0.3129
H -1.2495 0.8337 1.8289
C -0.1435 -1.5123 0.9035
C 0.6372 -0.5692 0.0373
H -0.2362 0.6972 -3.6835
C 0.9222 1.0113 -1.8357
C -0.1975 -0.9649 2.3225
H 0.3460 -2.4846 0.9479
H 1.9449 1.1800 -1.5178
C 0.1321 0.0852 -1.0093
H 1.3797 1.5381 -3.9290
H -2.2365 -0.4107 2.5787
H -1.1520 -1.6294 0.5054
C -1.2561 0.0672 2.6035
H -0.9056 -0.0470 -1.2972
C 0.5972 1.2332 -3.2464
O 0.2404 2.2016 -2.2624

Frequencies (harmonic, cm-1): 37, 40, 97, 125, 134, 172, 258, 370, 395, 431, 466, 538, 609, 786, 833, 852, 867, 906, 953, 987, 1002, 1044, 1090, 1099, 1147, 1161, 1172, 1209, 1262, 1275, 1282, 1320, 1327, 1395, 1440, 1471, 1480, 1486, 1529, 1719, 1777, 3042, 3053, 3109, 3113, 3115, 3141, 3148, 3156, 3165, 3205
Zero-point energy: 4.265 eV
Entropy at 298.15 K (vibrations below 60 cm^-1 counted as 60): 414.2 J/(mol K)
Rotational constants (GHz): 4.440, 0.625, 0.592